# Isomers, computed (gas phase, 298.15 K)

## C12H19FN2OSSi (±0.3 kcal/mol)

isomer                                            ΔH relative to the lowest isomer listed (kcal/mol)
C[C@@H](S)[Si](C)(C)c1cc(F)c(N)c([C@H](N)C=O)c1   0.9
C[C@@H](S)[Si](C)(C)c1cc(F)c(N)c([C@@H](N)C=O)c1  0.0

## C6H11NO (±0.18 kcal/mol)

isomer        ΔH relative to the lowest isomer listed (kcal/mol)
NCC/C=C/CC=O  0.1
NCC/C=C\CC=O  0.0

## C6H7FO2 (±0.19 kcal/mol)

isomer              ΔH relative to the lowest isomer listed (kcal/mol)
C=C(F)/C=C\C(=O)OC  6.4
C=C(F)/C=C/C(=O)OC  0.0

## C9H16OSi (±0.2 kcal/mol)

isomer                         ΔH relative to the lowest isomer listed (kcal/mol)
C=C[C@@H](O/C=C\[SiH3])C1CCC1  1.0
C=C[C@@H](O/C=C/[SiH3])C1CCC1  0.0

## C12H20N2O3S2 (±0.8 kcal/mol)

isomer                                      ΔH relative to the lowest isomer listed (kcal/mol)
CO[C@@](CCO)(c1nnco1)[C@H]1CC[C@](C)(SC)S1  31.4
CSc1[nH]nc(S(C)(=O)=O)c1C[C@@H]1CCCCOC1     27.1
CS[C@@]1(N(C)c2[nH]ccc2S(C)(=O)=O)CCCOC1    25.2
Cc1csc(OC[C@@H]2CCCCC[C@@H]2S(N)(=O)=O)n1   0.0

## C10H11ClN2O (±0.2 kcal/mol)

isomer                       ΔH relative to the lowest isomer listed (kcal/mol)
C/N=C(/Cc1ccc(Cl)cc1)C(N)=O  5.3
C/N=C(\Cc1ccc(Cl)cc1)C(N)=O  0.0

## C9H9BrClF2N3OS (±0.3 kcal/mol)

isomer                                           ΔH relative to the lowest isomer listed (kcal/mol)
CS[C@@H]1C[C@H](C(=O)n2ncnc2Br)[C@]1(Cl)C(F)F    2.2
CS[C@@H]1C[C@@H](C(=O)n2ncnc2Br)[C@@]1(Cl)C(F)F  2.1
CS[C@@H]1C[C@@H](C(=O)n2ncnc2Br)[C@]1(Cl)C(F)F   1.8
CS[C@@H]1C[C@H](C(=O)n2ncnc2Br)[C@@]1(Cl)C(F)F   0.0

## C8H16O2 (±0.5 kcal/mol)

isomer                    ΔH relative to the lowest isomer listed (kcal/mol)
C[C@@H]1CC[C@H]1OCCCO     46.3
CCOC[C@@H]1CCCOC1         35.3
CO[C@@H]1CCC[C@@H](CO)C1  28.2
C[C@@H]1OCCC[C@H]1CCO     25.9
CC(C)(C)C[C@@H](C=O)CO    24.3
CC(C)(C)C[C@@H](O)CC=O    21.4
OC[C@@H]1CCC[C@H](CO)C1   20.2
CCC(C)(C)CC(=O)OC         9.3
COC(=O)[C@@H](C)CC(C)C    9.2
CCCCCCOC(C)=O             9.2
CCCC(=O)O[C@@H](C)CC      5.0
CCC[C@@H](C(=O)O)C(C)C    0.0